Conformers (calculated, gas phase, atoms numbered as in the SMILES, hydrogens last, machine-learned potential, ±0.4 kJ/mol)

O=C(O)[C@H]1C[C@H](Br)OC1=O:

conformer	shape	relative energy (kJ/mol)
1	O1-C2-O3-H11 -171°; O1-C2-C4-C5 27°; hydrogen bond O3-H···O10 1.88 Å	0.0
2	O1-C2-O3-H11 -3°; O1-C2-C4-C5 -26°	1.2
3	O1-C2-O3-H11 3°; O1-C2-C4-C5 127°	5.5
4	O1-C2-O3-H11 -2°; O1-C2-C4-C5 -24°	9.7
5	O1-C2-O3-H11 2°; O1-C2-C4-C5 124°	14.4

15
O=C(O)[C@H]1C[C@H](Br)OC1=O conformer 1, 0.0 kJ/mol
O 0.124 2.450 1.087
C -0.594 1.756 0.426
O -1.876 2.049 0.207
C -0.070 0.502 -0.261
C 1.127 -0.144 0.416
C 0.951 -1.598 0.013
Br 1.799 -1.963 -1.708
O -0.445 -1.809 -0.105
C -1.071 -0.632 -0.333
O -2.250 -0.556 -0.537
H -2.316 1.292 -0.221
H 0.160 0.778 -1.294
H 1.030 -0.053 1.498
H 2.084 0.265 0.114
H 1.346 -2.337 0.697

15
O=C(O)[C@H]1C[C@H](Br)OC1=O conformer 2, 1.2 kJ/mol
O 1.314 0.456 -2.019
C 0.904 1.073 -1.074
O 1.203 2.353 -0.826
C 0.002 0.500 -0.010
C -0.861 -0.660 -0.472
C -0.976 -1.479 0.801
Br -2.468 -0.848 1.907
O 0.232 -1.299 1.492
C 0.838 -0.133 1.101
O 1.854 0.250 1.583
H 1.825 2.633 -1.510
H -0.583 1.299 0.447
H -1.825 -0.370 -0.875
H -0.310 -1.236 -1.218
H -1.148 -2.539 0.673

15
O=C(O)[C@H]1C[C@H](Br)OC1=O conformer 3, 5.5 kJ/mol
O -0.625 -2.353 -1.557
C -0.665 -1.207 -1.210
O -1.343 -0.249 -1.870
C 0.027 -0.648 0.005
C 0.926 0.560 -0.232
C 0.829 1.269 1.110
Br 2.138 0.544 2.376
O -0.470 1.031 1.582
C -0.982 -0.109 1.014
O -2.049 -0.542 1.305
H -1.793 -0.683 -2.606
H 0.569 -1.463 0.483
H 0.488 1.205 -0.994
H 1.945 0.310 -0.502
H 1.005 2.336 1.096

15
O=C(O)[C@H]1C[C@H](Br)OC1=O conformer 4, 9.7 kJ/mol
O 1.002 0.212 -1.832
C -0.139 0.433 -1.522
O -1.009 1.101 -2.287
C -0.753 0.010 -0.206
C -0.023 -1.174 0.410
C 1.067 -0.498 1.231
Br 1.485 -1.472 2.846
O 0.571 0.784 1.584
C -0.490 1.130 0.805
O -1.069 2.162 0.923
H -0.531 1.383 -3.078
H -1.825 -0.114 -0.322
H -0.693 -1.719 1.070
H 0.401 -1.854 -0.323
H 2.005 -0.382 0.701

O=C(O)[C@H]1C[C@@H](Br)OC1=O:

conformer	shape	relative energy (kJ/mol)
1	O1-C2-O3-H11 -175°; O1-C2-C4-C5 23°; hydrogen bond O3-H···O10 1.98 Å	0.0
2	O1-C2-O3-H11 -170°; O1-C2-C4-C5 28°; hydrogen bond O3-H···O10 1.86 Å	1.6
3	O1-C2-O3-H11 -1°; O1-C2-C4-C5 41°	1.9
4	O1-C2-O3-H11 -3°; O1-C2-C4-C5 -26°	3.9
5	O1-C2-O3-H11 3°; O1-C2-C4-C5 127°	7.1

15
O=C(O)[C@H]1C[C@@H](Br)OC1=O conformer 1, 0.0 kJ/mol
O 2.326 -0.873 -0.042
C 1.579 -0.259 0.660
O 1.722 -0.204 1.987
C 0.434 0.590 0.098
C -0.041 0.194 -1.290
C -1.367 -0.501 -1.002
Br -1.131 -2.423 -0.783
O -1.848 0.036 0.218
C -0.814 0.504 0.953
O -0.914 0.793 2.111
H 0.974 0.269 2.386
H 0.783 1.622 0.148
H 0.669 -0.448 -1.800
H -0.234 1.078 -1.896
H -2.138 -0.379 -1.750

15
O=C(O)[C@H]1C[C@@H](Br)OC1=O conformer 2, 1.6 kJ/mol
O -0.834 0.178 2.538
C -0.912 -0.545 1.586
O -1.309 -1.814 1.675
C -0.613 -0.039 0.180
C 0.374 1.116 0.114
C 0.992 0.918 -1.262
Br 2.836 1.457 -1.351
O 0.907 -0.482 -1.549
C 0.003 -1.069 -0.743
O -0.251 -2.241 -0.797
H -1.156 -2.264 0.823
H -1.577 0.229 -0.263
H 1.128 1.000 0.889
H -0.078 2.097 0.218
H 0.488 1.458 -2.057

15
O=C(O)[C@H]1C[C@@H](Br)OC1=O conformer 3, 1.9 kJ/mol
O -1.909 0.382 1.429
C -1.217 0.855 0.570
O -1.657 1.695 -0.372
C 0.280 0.599 0.479
C 0.633 -0.853 0.769
C 0.709 -1.438 -0.634
Br -1.046 -2.074 -1.230
O 1.142 -0.399 -1.472
C 0.873 0.824 -0.905
O 1.143 1.844 -1.451
H -2.603 1.814 -0.218
H 0.748 1.302 1.166
H -0.091 -1.350 1.405
H 1.623 -0.917 1.221
H 1.372 -2.283 -0.758

15
O=C(O)[C@H]1C[C@@H](Br)OC1=O conformer 4, 3.9 kJ/mol
O 0.132 -1.930 -1.441
C -0.308 -1.708 -0.346
O -1.018 -2.588 0.371
C -0.145 -0.402 0.392
C 1.084 0.397 -0.006
C 0.607 1.827 0.190
Br 1.435 3.068 -1.033
O -0.794 1.819 -0.033
C -1.289 0.551 0.043
O -2.438 0.297 -0.126
H -1.133 -3.372 -0.182
H -0.206 -0.584 1.465
H 1.970 0.181 0.584
H 1.300 0.215 -1.058
H 0.803 2.228 1.181